**Reaction enthalpies from bond strengths (computed, isolated molecules, 298.15 K, bond dissociation enthalpies in kJ/mol, from a machine-learned potential, ±2 kJ/mol)**

C=Cc1cccc(C=O)c1 + ClCl -> C=CCl + O=Cc1cccc(Cl)c1: ΔH -71.8 kJ/mol
  broken: C-C in C=Cc1cccc(C=O)c1 485.5, Cl-Cl in ClCl 242.0
  formed: C-Cl in C=CCl 396.0, C-Cl in O=Cc1cccc(Cl)c1 403.3

C=Cc1cccc(CF)c1 + CCl -> C + C=Cc1cccc(CF)c1Cl: ΔH -21.5 kJ/mol
  broken: H-C in C=Cc1cccc(CF)c1 472.7, C-Cl in CCl 349.7
  formed: H-C in C 438.0, C-Cl in C=Cc1cccc(CF)c1Cl 405.9

C=Cc1cccc(O)c1 + F -> C=CF + Oc1ccccc1: ΔH 64.3 kJ/mol
  broken: C-C in C=Cc1cccc(O)c1 484.6, F-H in F 570.3
  formed: C-F in C=CF 519.4, C-H in Oc1ccccc1 471.2